Reaction thermochemistry (calculated, isolated molecules, 298.15 K, machine-learned potential, ±0.6 kcal/mol)

reaction: type | ΔH (kcal/mol) | ΔG (kcal/mol) | log10 K
C=CC(OC=N)C(=C)C + hydrogen, [H][H] -> C=C(C)C(CC)OC=N: hydrogenation of the C=C bond | -31.9 | -23.1 | 16.9
C=CC(OC=N)C(=C)C + 1,3-butadiene, C=CC=C -> C=CC(OC=N)C1(C)CC=CCC1: Diels-Alder reaction with 1,3-butadiene | -38.9 | -23.2 | 17.0
C=CC(OC=N)C(=O)O + methane, C -> C=CCOC=N + acetic acid, CC(=O)O: exchange of groups with methane | 1.4 | -1.6 | 1.2
C=CC(OC=N)C(=O)O + hydrogen, [H][H] -> CCC(OC=N)C(=O)O: hydrogenation of the C=C bond | -32.4 | -23.7 | 17.4
C=CC(OC=N)C(=O)OC + methane, C -> C=CCOC=N + methyl acetate, COC(C)=O: exchange of groups with methane | 1.9 | -1.3 | 0.9
C=CC(OC=N)C(=O)OC + 1,3-butadiene, C=CC=C -> COC(=O)C(OC=N)C1CC=CCC1: Diels-Alder reaction with 1,3-butadiene | -41.6 | -26.7 | 19.6
C=CC(OC=N)C(C)=O + hydrogen chloride, Cl -> CC(=O)C(CCCl)OC=N: addition of hydrogen chloride to the C=C bond | -14.1 | -3.7 | 2.7
C=CC(OC=N)C(C)=O + 1,3-butadiene, C=CC=C -> CC(=O)C(OC=N)C1CC=CCC1: Diels-Alder reaction with 1,3-butadiene | -40.6 | -25.6 | 18.8
C=CC(OC=N)C(F)(F)F + methane, C -> propene, C=CC + N=COCC(F)(F)F: exchange of groups with methane | 3.0 | 0.7 | -0.5
C=CC(OC=N)C(F)(F)F + methane, C -> C=CCOC=N + CC(F)(F)F: exchange of groups with methane | -1.3 | -2.9 | 2.1
C=CC(OC=N)C1CCC1 + hydrogen chloride, Cl -> N=COC(CCCl)C1CCC1: addition of hydrogen chloride to the C=C bond | -16.4 | -5.4 | 3.9
C=CC(OC=N)C1CCC1 + hydrogen, [H][H] -> CCC(OC=N)C1CCC1: hydrogenation of the C=C bond | -31.8 | -23.0 | 16.9